# Bonds broken and formed, calculated (isolated molecules, 298.15 K, bond dissociation enthalpies in kcal/mol, from a machine-learned potential, ±0.5 kcal/mol)

CC(C)(C)CCC[N+](=O)[O-] + hydrogen peroxide, OO -> O=[N+]([O-])CCO + CC(C)(C)CO
Broken: C-C in CC(C)(C)CCC[N+](=O)[O-] 90.9, O-O in hydrogen peroxide, OO 50.1
Formed: C-O in O=[N+]([O-])CCO 96.4, C-O in CC(C)(C)CO 94.9
ΔH = 141.0 - 191.3 = -50.3 kcal/mol